Conformers, computed (gas phase, atoms numbered as in the SMILES, hydrogens last, ±0.004 eV)

**Cc1ccc(CC(=O)/N=C/CO)cc1**

conformer: shape | relative energy (eV)
1: C4-C5-C6-C7 100°; C5-C6-C7-O8 109°; C6-C7-N9-C10 104°; N9-C10-C11-O12 1°; C10-C11-O12-H25 -4°; hydrogen bond O12-H···N9 2.07 Å | 0.000
2: C4-C5-C6-C7 71°; C5-C6-C7-O8 -108°; C6-C7-N9-C10 -106°; N9-C10-C11-O12 -1°; C10-C11-O12-H25 2°; hydrogen bond O12-H···N9 2.07 Å | 0.000
3: C4-C5-C6-C7 75°; C5-C6-C7-O8 -111°; C6-C7-N9-C10 -116°; N9-C10-C11-O12 0°; C10-C11-O12-H25 1°; hydrogen bond O12-H···N9 2.07 Å | 0.000
4: C4-C5-C6-C7 72°; C5-C6-C7-O8 -110°; C6-C7-N9-C10 -111°; N9-C10-C11-O12 0°; C10-C11-O12-H25 2°; hydrogen bond O12-H···N9 2.07 Å | 0.002

**Cc1ccc(CC(=O)/N=C\CO)cc1**

1: C4-C5-C6-C7 -97°; C5-C6-C7-O8 -112°; C6-C7-N9-C10 -105°; N9-C10-C11-O12 124°; C10-C11-O12-H25 -71° | 0.000
2: C4-C5-C6-C7 -96°; C5-C6-C7-O8 -116°; C6-C7-N9-C10 -104°; N9-C10-C11-O12 125°; C10-C11-O12-H25 -72° | 0.000
3: C4-C5-C6-C7 -81°; C5-C6-C7-O8 153°; C6-C7-N9-C10 109°; N9-C10-C11-O12 -1°; C10-C11-O12-H25 61°; hydrogen bond O12-H···O8 2.19 Å | 0.015
4: C4-C5-C6-C7 80°; C5-C6-C7-O8 -99°; C6-C7-N9-C10 -118°; N9-C10-C11-O12 -83°; C10-C11-O12-H25 63°; hydrogen bond O12-H···O8 2.09 Å | 0.037
5: C4-C5-C6-C7 78°; C5-C6-C7-O8 -107°; C6-C7-N9-C10 -120°; N9-C10-C11-O12 -82°; C10-C11-O12-H25 62°; hydrogen bond O12-H···O8 2.06 Å | 0.039

**Cc1ccc(CC(=O)/N=C\N(C)C)cc1**

1: C4-C5-C6-C7 -87°; C5-C6-C7-O8 98°; C6-C7-N9-C10 144°; N9-C10-N11-C12 -4° | 0.000
2: C4-C5-C6-C7 91°; C5-C6-C7-O8 -103°; C6-C7-N9-C10 -144°; N9-C10-N11-C12 -174° | 0.000
3: C4-C5-C6-C7 -89°; C5-C6-C7-O8 -98°; C6-C7-N9-C10 -144°; N9-C10-N11-C12 5° | 0.001
4: C4-C5-C6-C7 -85°; C5-C6-C7-O8 -101°; C6-C7-N9-C10 -143°; N9-C10-N11-C12 4° | 0.002
5: C4-C5-C6-C7 -87°; C5-C6-C7-O8 97°; C6-C7-N9-C10 144°; N9-C10-N11-C12 -4° | 0.002

**Cc1ccc(CC(=O)/N=C/N)cc1**

1: C4-C5-C6-C7 -95°; C5-C6-C7-O8 -105°; C6-C7-N9-C10 -157°; N9-C10-N11-H22 -2° | 0.000
2: C4-C5-C6-C7 81°; C5-C6-C7-O8 -109°; C6-C7-N9-C10 -160°; N9-C10-N11-H22 -176° | 0.000
3: C4-C5-C6-C7 95°; C5-C6-C7-O8 106°; C6-C7-N9-C10 159°; N9-C10-N11-H22 176° | 0.001
4: C4-C5-C6-C7 -103°; C5-C6-C7-O8 -105°; C6-C7-N9-C10 -159°; N9-C10-N11-H22 -176° | 0.001
5: C4-C5-C6-C7 -91°; C5-C6-C7-O8 -105°; C6-C7-N9-C10 -156°; N9-C10-N11-H22 -1° | 0.001

**Cc1ccc(CC(=O)/N=C\N)cc1**

1: C4-C5-C6-C7 -89°; C5-C6-C7-O8 99°; C6-C7-N9-C10 176°; N9-C10-N11-H22 -179°; hydrogen bond N11-H···O8 1.87 Å | 0.000
2: C4-C5-C6-C7 -87°; C5-C6-C7-O8 97°; C6-C7-N9-C10 175°; N9-C10-N11-H22 -179°; hydrogen bond N11-H···O8 1.87 Å | 0.001
3: C4-C5-C6-C7 -77°; C5-C6-C7-O8 96°; C6-C7-N9-C10 174°; N9-C10-N11-H22 -178°; hydrogen bond N11-H···O8 1.87 Å | 0.002
4: C4-C5-C6-C7 -78°; C5-C6-C7-O8 14°; C6-C7-N9-C10 179°; N9-C10-N11-H22 -178°; hydrogen bond N11-H···O8 1.88 Å | 0.030

**Cc1ccc(CC(=O)/N=C\[S@](C)=O)cc1**

1: C4-C5-C6-C7 84°; C5-C6-C7-O8 -102°; C6-C7-N9-C10 -105°; N9-C10-S11-C12 -91° | 0.000
2: C4-C5-C6-C7 -92°; C5-C6-C7-O8 -103°; C6-C7-N9-C10 -105°; N9-C10-S11-C12 -91° | 0.000
3: C4-C5-C6-C7 -90°; C5-C6-C7-O8 -104°; C6-C7-N9-C10 -105°; N9-C10-S11-C12 -92° | 0.002
4: C4-C5-C6-C7 -101°; C5-C6-C7-O8 -127°; C6-C7-N9-C10 -114°; N9-C10-S11-C12 -94° | 0.015
5: C4-C5-C6-C7 75°; C5-C6-C7-O8 -131°; C6-C7-N9-C10 -114°; N9-C10-S11-C12 -94° | 0.018